**Isomers, computed (gas phase, 298.15 K)**

**C15H18F3N3O3 (±0.3 kcal/mol)**

| isomer | ΔH relative to the lowest isomer listed (kcal/mol) |
| --- | --- |
| O=CN1CO[C@]2(OC(F)(F)F)NCN(CCc3ccccc3)[C@@H]2C1 | 0.0 |
| O=CN1CO[C@]2(OC(F)(F)F)NCN(CCc3ccccc3)[C@H]2C1 | 4.9 |

**C10H12ClN5O3 (±0.3 kcal/mol)**

| isomer | ΔH relative to the lowest isomer listed (kcal/mol) |
| --- | --- |
| C[C@H](N)O[C@H](N)c1ccnc2c([N+](=O)[O-])[nH]c(Cl)c12 | 0.0 |
| C[C@H](N)O[C@@H](N)c1ccnc2c([N+](=O)[O-])[nH]c(Cl)c12 | 1.0 |

**C5H7F3O (±0.19 kcal/mol)**

| isomer | ΔH relative to the lowest isomer listed (kcal/mol) |
| --- | --- |
| FC/C=C\OCC(F)F | 1.9 |
| FC/C=C/OCC(F)F | 0.0 |

**C14H11N5O2 (±0.9 kcal/mol)**

| isomer | ΔH relative to the lowest isomer listed (kcal/mol) |
| --- | --- |
| O=C(O[C@H]1Cc2cncnc2C1)c1cccc2nn[nH]c12 | 0.0 |
| O=C(Cc1cc2ncncc2cn1)[C@H]1COc2nc[nH]c21 | 16.3 |
| COC(=O)c1cccc2c(/N=N/c3cnn[nH]3)cccc12 | 37.0 |
| O=C(Nc1ncnnc1CO)c1cccc2ccncc12 | 11.0 |
| NC(=O)[C@H](Oc1ccc2cccnc2c1)c1cnncn1 | 14.8 |
| O=C(Nc1ccccc1CO)c1cnnc2ncncc12 | 16.2 |

**C14H15NO3 (±0.3 kcal/mol)**

| isomer | ΔH relative to the lowest isomer listed (kcal/mol) |
| --- | --- |
| O=C[C@H](/C=C/c1ccc([N+](=O)[O-])cc1)C1CCC1 | 0.0 |
| O=C[C@H](/C=C\c1ccc([N+](=O)[O-])cc1)C1CCC1 | 1.8 |

**C6H9ClO3S (±0.2 kcal/mol)**

| isomer | ΔH relative to the lowest isomer listed (kcal/mol) |
| --- | --- |
| CS(=O)(=O)CC(=O)/C=C/CCl | 0.0 |
| CS(=O)(=O)CC(=O)/C=C\CCl | 1.6 |

**C5H11OPS (±0.18 kcal/mol)**

| isomer | ΔH relative to the lowest isomer listed (kcal/mol) |
| --- | --- |
| C[S@](=O)[P@H]CC1CC1 | 0.0 |
| C[S@](=O)[P@@H]CC1CC1 | 0.3 |

**C11H14S (±0.2 kcal/mol)**

| isomer | ΔH relative to the lowest isomer listed (kcal/mol) |
| --- | --- |
| CC/C=C/c1cccc(SC)c1 | 0.0 |
| CC/C=C\c1cccc(SC)c1 | 1.6 |